**Bond dissociation enthalpies of O=C1CC(S)CN1Br (computed, gas phase, 298.15 K, ±0.5 kcal/mol)**

bond: radicals formed, bond dissociation enthalpy (kcal/mol)
C-H: O=C1[CH]C(S)CN1Br + [H], 94.6
C-H: O=C1C[C](S)CN1Br + [H], 93.2
C-H: O=C1CC(S)[CH]N1Br + [H], 93.1
S-H: O=C1CC([S])CN1Br + [H], 87.8
C-S: O=C1C[CH]CN1Br + [SH], 72.7
Br-N: O=C1CC(S)C[N]1 + [Br], 54.7